Computed bond dissociation enthalpy by substituent (gas phase, 298.15 K, ±0.5 kcal/mol):

| substituent | molecule | product | bond dissociation enthalpy (kcal/mol) |
| --- | --- | --- | --- |
| trimethylsilyl | CC#CC[SiH2][Si](C)(C)C | CC#C[CH][SiH2][Si](C)(C)C + [H] | 87.4 |
| H | CC#CC[SiH3] | CC#C[CH][SiH3] + [H] | 87.8 |
| methoxycarbonyl | CC#CC[SiH2]C(=O)OC | CC#C[CH][SiH2]C(=O)OC + [H] | 87.8 |
| dimethylamino | CC#CC[SiH2]N(C)C | CC#C[CH][SiH2]N(C)C + [H] | 87.8 |
| vinyl | C=C[SiH2]CC#CC | C=C[SiH2][CH]C#CC + [H] | 87.9 |
| 2-hydroxyethyl | CC#CC[SiH2]CCO | CC#C[CH][SiH2]CCO + [H] | 88.3 |

| substituent | molecule | product | bond dissociation enthalpy (kcal/mol) |
| --- | --- | --- | --- |
| methyl | CC(C)C1CC(=O)N(C)C1 | CC(C)[C]1CC(=O)N(C)C1 + [H] | 97.0 |
| carbamoyl | CC(C)C1CC(=O)N(C(N)=O)C1 | CC(C)[C]1CC(=O)N(C(N)=O)C1 + [H] | 97.1 |
| benzyl | CC(C)C1CC(=O)N(Cc2ccccc2)C1 | CC(C)[C]1CC(=O)N(Cc2ccccc2)C1 + [H] | 97.1 |
| acetyl | CC(=O)N1CC(C(C)C)CC1=O | CC(=O)N1C[C](C(C)C)CC1=O + [H] | 97.2 |
| H | CC(C)C1CNC(=O)C1 | CC(C)[C]1CNC(=O)C1 + [H] | 97.2 |
| carboxy | CC(C)C1CC(=O)N(C(=O)O)C1 | CC(C)[C]1CC(=O)N(C(=O)O)C1 + [H] | 97.2 |
| dimethylamino | CC(C)C1CC(=O)N(N(C)C)C1 | CC(C)[C]1CC(=O)N(N(C)C)C1 + [H] | 97.2 |
| phenyl | CC(C)C1CC(=O)N(c2ccccc2)C1 | CC(C)[C]1CC(=O)N(c2ccccc2)C1 + [H] | 97.2 |
| isopropyl | CC(C)C1CC(=O)N(C(C)C)C1 | CC(C)[C]1CC(=O)N(C(C)C)C1 + [H] | 97.2 |
| methylthio | CSN1CC(C(C)C)CC1=O | CSN1C[C](C(C)C)CC1=O + [H] | 97.3 |
| hydroxymethyl | CC(C)C1CC(=O)N(CO)C1 | CC(C)[C]1CC(=O)N(CO)C1 + [H] | 97.3 |
| cyclopropyl | CC(C)C1CC(=O)N(C2CC2)C1 | CC(C)[C]1CC(=O)N(C2CC2)C1 + [H] | 97.4 |
| methylsulfonyl | CC(C)C1CC(=O)N(S(C)(=O)=O)C1 | CC(C)[C]1CC(=O)N(S(C)(=O)=O)C1 + [H] | 97.5 |
| amino | CC(C)C1CC(=O)N(N)C1 | CC(C)[C]1CC(=O)N(N)C1 + [H] | 97.6 |
| bromo | CC(C)C1CC(=O)N(Br)C1 | CC(C)[C]1CC(=O)N(Br)C1 + [H] | 97.7 |
| chloro | CC(C)C1CC(=O)N(Cl)C1 | CC(C)[C]1CC(=O)N(Cl)C1 + [H] | 97.8 |
| methoxy | CON1CC(C(C)C)CC1=O | CON1C[C](C(C)C)CC1=O + [H] | 97.8 |
| nitro | CC(C)C1CC(=O)N([N+](=O)[O-])C1 | CC(C)[C]1CC(=O)N([N+](=O)[O-])C1 + [H] | 97.9 |
| hydroxy | CC(C)C1CC(=O)N(O)C1 | CC(C)[C]1CC(=O)N(O)C1 + [H] | 97.9 |
| fluoro | CC(C)C1CC(=O)N(F)C1 | CC(C)[C]1CC(=O)N(F)C1 + [H] | 98.3 |

| substituent | molecule | product | bond dissociation enthalpy (kcal/mol) |
| --- | --- | --- | --- |
| ethyl | CCC(NC(=O)c1ccccc1)C(C)C | CCC(NC(=O)c1[c]cccc1)C(C)C + [H] | 109.9 |
| mercapto | CC(C)C(S)NC(=O)c1ccccc1 | CC(C)C(S)NC(=O)c1[c]cccc1 + [H] | 110.4 |
| tert-butyl | CC(C)C(NC(=O)c1ccccc1)C(C)(C)C | CC(C)C(NC(=O)c1[c]cccc1)C(C)(C)C + [H] | 110.4 |
| methyl | CC(C)C(C)NC(=O)c1ccccc1 | CC(C)C(C)NC(=O)c1[c]cccc1 + [H] | 110.5 |
| cyclopropyl | CC(C)C(NC(=O)c1ccccc1)C1CC1 | CC(C)C(NC(=O)c1[c]cccc1)C1CC1 + [H] | 110.6 |
| methoxy | COC(NC(=O)c1ccccc1)C(C)C | COC(NC(=O)c1[c]cccc1)C(C)C + [H] | 110.6 |
| chloro | CC(C)C(Cl)NC(=O)c1ccccc1 | CC(C)C(Cl)NC(=O)c1[c]cccc1 + [H] | 110.7 |
| bromo | CC(C)C(Br)NC(=O)c1ccccc1 | CC(C)C(Br)NC(=O)c1[c]cccc1 + [H] | 110.7 |
| ethynyl | C#CC(NC(=O)c1ccccc1)C(C)C | C#CC(NC(=O)c1[c]cccc1)C(C)C + [H] | 110.8 |
| trifluoromethyl | CC(C)C(NC(=O)c1ccccc1)C(F)(F)F | CC(C)C(NC(=O)c1[c]cccc1)C(F)(F)F + [H] | 110.8 |
| carboxy | CC(C)C(NC(=O)c1ccccc1)C(=O)O | CC(C)C(NC(=O)c1[c]cccc1)C(=O)O + [H] | 110.8 |
| acetoxy | CC(=O)OC(NC(=O)c1ccccc1)C(C)C | CC(=O)OC(NC(=O)c1[c]cccc1)C(C)C + [H] | 110.9 |
| nitro | CC(C)C(NC(=O)c1ccccc1)[N+](=O)[O-] | CC(C)C(NC(=O)c1[c]cccc1)[N+](=O)[O-] + [H] | 111.0 |
| methylsulfonyl | CC(C)C(NC(=O)c1ccccc1)S(C)(=O)=O | CC(C)C(NC(=O)c1[c]cccc1)S(C)(=O)=O + [H] | 111.0 |
| methoxycarbonyl | COC(=O)C(NC(=O)c1ccccc1)C(C)C | COC(=O)C(NC(=O)c1[c]cccc1)C(C)C + [H] | 111.2 |
| formyl | CC(C)C(C=O)NC(=O)c1ccccc1 | CC(C)C(C=O)NC(=O)c1[c]cccc1 + [H] | 111.2 |
| acetamido | CC(=O)NC(NC(=O)c1ccccc1)C(C)C | CC(=O)NC(NC(=O)c1[c]cccc1)C(C)C + [H] | 111.3 |
| acetyl | CC(=O)C(NC(=O)c1ccccc1)C(C)C | CC(=O)C(NC(=O)c1[c]cccc1)C(C)C + [H] | 111.3 |
| vinyl | C=CC(NC(=O)c1ccccc1)C(C)C | C=CC(NC(=O)c1[c]cccc1)C(C)C + [H] | 111.6 |
| aminomethyl | CC(C)C(CN)NC(=O)c1ccccc1 | CC(C)C(CN)NC(=O)c1[c]cccc1 + [H] | 112.4 |